Computed enthalpies of homolysis (isolated molecules, 298.15 K, some bonds left out, ±0.02 eV)

**CCC=Cc1cccc(N(C)C)c1**

bond	radicals formed	enthalpy of homolysis (eV)
C-C	[CH]=CCC + CN(C)c1c[c]ccc1	5.049
C-H	CCC=Cc1[c]ccc(N(C)C)c1 + [H]	4.905
C-H	CCC=Cc1c[c]cc(N(C)C)c1 + [H]	4.859
C-H	CCC=Cc1cc[c]c(N(C)C)c1 + [H]	4.830
C-H	CCC=Cc1[c]c(N(C)C)ccc1 + [H]	4.821
C-H	CC[C]=Cc1cccc(N(C)C)c1 + [H]	4.683
C-H	CCC=[C]c1cccc(N(C)C)c1 + [H]	4.521
C-H	[CH2]CC=Cc1cccc(N(C)C)c1 + [H]	4.404
C-C	[CH2]C + [CH]=Cc1cccc(N(C)C)c1	4.340
C-N	CCC=Cc1c[c]ccc1 + C[N]C	4.085
C-H	[CH2]N(C)c1cccc(C=CCC)c1 + [H]	3.902
C-H	C[CH]C=Cc1cccc(N(C)C)c1 + [H]	3.504
C-C	[CH3] + [CH2]C=Cc1cccc(N(C)C)c1	3.066
C-N	CCC=Cc1cccc([N]C)c1 + [CH3]	3.015

**COC1CCC1C(F)F**

bond	radicals formed	enthalpy of homolysis (eV)
C-F	COC1CCC1[CH]F + [F]	5.193
C-H	COC1CC[C]1C(F)F + [H]	4.458
C-H	COC1[CH]CC1C(F)F + [H]	4.414
C-H	COC1C[CH]C1C(F)F + [H]	4.410
C-H	COC1CCC1[C](F)F + [H]	4.350
C-C	COC1[CH]CC1 + F[CH]F	4.254
C-H	[CH2]OC1CCC1C(F)F + [H]	4.193
C-H	CO[C]1CCC1C(F)F + [H]	4.163
C-O	C[O] + FC(F)C1[CH]CC1	3.879
C-O	[CH3] + [O]C1CCC1C(F)F	3.596

**O=C(O)C1CSC(S)([N+](=O)[O-])C1**

bond	radicals formed	enthalpy of homolysis (eV)
O-H	[O]C(=O)C1CSC(S)([N+](=O)[O-])C1 + [H]	4.816
C-O	O=[C]C1CSC(S)([N+](=O)[O-])C1 + [OH]	4.766
C-H	O=C(O)C1[CH]C(S)([N+](=O)[O-])SC1 + [H]	4.347
C-H	O=C(O)C1[CH]SC(S)([N+](=O)[O-])C1 + [H]	4.010
C-H	O=C(O)[C]1CSC(S)([N+](=O)[O-])C1 + [H]	3.983
C-C	O=[C]O + O=[N+]([O-])C1(S)C[CH]CS1	3.889
S-H	O=C(O)C1CSC([S])([N+](=O)[O-])C1 + [H]	3.678
C-S	O=C(O)C1CS[C]([N+](=O)[O-])C1 + [SH]	2.523

**COC(=O)c1cnc(SC)cn1**

bond	radicals formed	enthalpy of homolysis (eV)
C-H	COC(=O)c1[c]nc(SC)cn1 + [H]	4.745
C-H	COC(=O)c1cnc(SC)[c]n1 + [H]	4.640
C-C	CO[C]=O + CSc1cn[c]cn1	4.413
C-O	C[O] + CSc1cnc([C]=O)cn1	4.358
C-H	[CH2]OC(=O)c1cnc(SC)cn1 + [H]	4.301
C-H	[CH2]Sc1cnc(C(=O)OC)cn1 + [H]	4.120
C-O	[CH3] + CSc1cnc(C([O])=O)cn1	3.821
C-S	COC(=O)c1cn[c]cn1 + C[S]	3.708
C-S	COC(=O)c1cnc([S])cn1 + [CH3]	3.258

**C=CCC(=O)c1cccc(C=O)c1**

bond	radicals formed	enthalpy of homolysis (eV)
C-H	C=CCC(=O)c1cc[c]c(C=O)c1 + [H]	4.922
C-H	C=CCC(=O)c1c[c]cc(C=O)c1 + [H]	4.905
C-H	C=CCC(=O)c1[c]c(C=O)ccc1 + [H]	4.881
C-H	C=CCC(=O)c1[c]ccc(C=O)c1 + [H]	4.859
C-H	[CH]=CCC(=O)c1cccc(C=O)c1 + [H]	4.820
C-H	C=[C]CC(=O)c1cccc(C=O)c1 + [H]	4.684
C-C	C=CCC(=O)c1c[c]ccc1 + [CH]=O	4.281
C-C	C=CC[C]=O + O=Cc1c[c]ccc1	4.231
C-C	[CH]=C + [CH2]C(=O)c1cccc(C=O)c1	4.081
C-H	C=CCC(=O)c1cccc([C]=O)c1 + [H]	3.954
C-H	C=C[CH]C(=O)c1cccc(C=O)c1 + [H]	3.481
C-C	[CH2]C=C + O=[C]c1cccc(C=O)c1	3.017

**O=C1C=CC(=O)C(C(=O)O)=C1**

bond	radicals formed	enthalpy of homolysis (eV)
C-H	O=C1[C]=C(C(=O)O)C(=O)C=C1 + [H]	5.041
C-H	O=C1[C]=CC(=O)C(C(=O)O)=C1 + [H]	4.947
C-H	O=C1C=[C]C(=O)C(C(=O)O)=C1 + [H]	4.927
O-H	[O]C(=O)C1=CC(=O)C=CC1=O + [H]	4.898
C-C	O=C1[C]=CC(=O)C=C1 + O=[C]O	4.492
C-O	O=[C]C1=CC(=O)C=CC1=O + [OH]	4.222

**CC(=O)CNC(=O)c1cccc(OC(C)=O)c1**

bond	radicals formed	enthalpy of homolysis (eV)
C-H	CC(=O)CNC(=O)c1cc[c]c(OC(C)=O)c1 + [H]	4.936
C-H	CC(=O)CNC(=O)c1c[c]cc(OC(C)=O)c1 + [H]	4.905
C-H	CC(=O)CNC(=O)c1[c]ccc(OC(C)=O)c1 + [H]	4.855
C-H	CC(=O)CNC(=O)c1[c]c(OC(C)=O)ccc1 + [H]	4.843
N-H	CC(=O)C[N]C(=O)c1cccc(OC(C)=O)c1 + [H]	4.701
C-C	CC(=O)CN[C]=O + CC(=O)Oc1c[c]ccc1	4.435
C-O	CC(=O)CNC(=O)c1c[c]ccc1 + CC([O])=O	4.336
C-H	[CH2]C(=O)Oc1cccc(C(=O)NCC(C)=O)c1 + [H]	4.271
C-N	CC(=O)C[NH] + CC(=O)Oc1cccc([C]=O)c1	4.250
C-H	[CH2]C(=O)CNC(=O)c1cccc(OC(C)=O)c1 + [H]	4.176
C-C	CC(=O)CNC(=O)c1cccc(O[C]=O)c1 + [CH3]	4.051
C-N	[CH2]C(C)=O + CC(=O)Oc1cccc(C([NH])=O)c1	3.933
C-C	[CH3] + CC(=O)Oc1cccc(C(=O)NC[C]=O)c1	3.803
C-H	CC(=O)[CH]NC(=O)c1cccc(OC(C)=O)c1 + [H]	3.526
C-C	C[C]=O + [CH2]NC(=O)c1cccc(OC(C)=O)c1	3.378
C-O	CC(=O)CNC(=O)c1cccc([O])c1 + C[C]=O	3.325

**CSc1ccc(C(=O)O)nn1**

bond	radicals formed	enthalpy of homolysis (eV)
C-H	CSc1c[c]c(C(=O)O)nn1 + [H]	4.979
O-H	CSc1ccc(C([O])=O)nn1 + [H]	4.922
C-O	CSc1ccc([C]=O)nn1 + [OH]	4.896
C-H	CSc1[c]cc(C(=O)O)nn1 + [H]	4.888
C-C	CSc1cc[c]nn1 + O=[C]O	4.505
C-H	[CH2]Sc1ccc(C(=O)O)nn1 + [H]	4.151
C-S	C[S] + O=C(O)c1cc[c]nn1	3.796
C-S	[CH3] + O=C(O)c1ccc([S])nn1	3.340